## Geometry, calculated (gas phase, Å, at the energy minimum)

24
C6H13NO2S2
C 0.110 -0.136 0.705
H 3.350 0.836 0.346
O -2.194 -0.709 -1.251
H -1.945 -0.443 3.326
H 2.676 -0.721 -0.178
H -1.865 -0.065 1.049
H -1.555 1.336 -3.074
H -0.723 1.455 -0.515
C 1.447 0.307 1.289
H 1.343 1.316 1.689
H -0.868 -1.674 2.641
H -0.203 -0.243 3.446
C -1.005 -0.597 2.801
S 1.570 1.156 -1.211
H -0.001 0.629 -3.645
N -1.023 0.171 1.562
H -1.547 -0.208 -3.969
S -0.871 -0.510 -1.782
H 0.184 -1.214 0.491
O -0.032 -1.645 -2.031
C -0.053 0.604 -0.639
C 2.433 0.293 0.134
C -1.000 0.423 -3.273
H 1.772 -0.360 2.088
SMILES: CN[C@@H]1CCS[C@H]1S(C)(=O)=O

27
C8H14FNS3
C 1.507 -0.244 -0.050
C -1.099 0.239 -1.601
C 0.025 -0.470 -2.339
H -0.888 -2.065 -0.195
H -0.021 -0.268 -3.408
C 0.230 0.328 0.593
H -1.086 -1.612 2.229
S 1.634 -2.033 0.286
C -1.916 -1.695 1.517
C -1.105 -0.037 -0.097
S 2.853 0.620 0.815
S 1.642 0.146 -1.812
H 0.247 2.309 -0.278
N -1.573 -1.398 0.136
H -0.011 -1.552 -2.202
H -2.061 -0.095 -1.990
H -2.707 -1.017 1.841
C 1.912 2.148 1.005
H 0.205 -0.070 1.612
H -1.861 0.617 0.350
H -2.303 -2.710 1.575
H 2.712 -2.230 -0.482
F 2.371 3.146 0.160
C 0.450 1.838 0.682
H -0.213 2.280 1.424
H 2.072 2.513 2.016
H -1.014 1.311 -1.788
SMILES: CN[C@@H]1CCS[C@@]2(S)S[C@@H](F)C[C@@H]12

42
C12H18F3N3O4S2
C -0.191 0.662 -0.897
H 0.798 -0.927 -1.913
C -0.099 1.702 0.220
H 3.156 2.127 1.962
H -5.405 1.266 -2.588
N 0.392 -0.556 2.318
H 3.302 -0.034 0.682
C -3.213 1.567 -2.220
C 1.959 -3.500 -0.558
O -1.835 -1.000 -2.040
C 2.262 1.545 1.737
F 0.997 -3.700 -1.465
C 1.544 -0.965 1.527
H -2.576 3.074 -4.926
S -1.760 -0.187 -0.870
H 0.947 -1.728 4.018
O 2.236 -2.208 -0.376
F 3.056 -4.109 -0.973
C 0.938 -0.363 -0.992
S 1.547 2.443 0.336
H -0.293 -0.484 4.286
C -2.937 2.558 -4.056
H -0.427 -1.081 2.038
H 0.244 -2.028 0.196
H 1.392 -0.020 4.080
O -2.002 -0.756 0.424
H -0.797 2.509 0.011
H 1.862 0.205 -1.098
H 3.313 -0.149 2.419
O -4.251 2.272 -4.015
C 2.672 0.085 1.565
H 1.971 -1.886 1.948
C 0.622 -0.716 3.745
H -3.593 0.931 -0.295
N -2.851 1.061 -0.967
C 1.129 -1.394 0.113
H 1.581 1.656 2.578
C -4.419 1.611 -2.829
N -2.265 2.179 -3.022
H -0.222 1.183 -1.857
F 1.547 -4.105 0.567
H -0.330 1.261 1.188
SMILES: CN[C@@H]1CCSC[C@H](S(=O)(=O)Nc2cocn2)C[C@H]1OC(F)(F)F

24
C7H15NS
H 0.390 -2.791 -1.138
C 0.607 1.073 -0.162
H 0.589 -0.987 0.396
H -1.363 -2.561 -1.136
S -0.776 1.863 2.147
H -2.357 0.146 2.455
H 2.448 2.001 -0.815
H -1.868 -1.282 0.505
H 2.631 0.325 -0.296
H -0.039 1.763 -0.717
H -2.099 0.389 -0.010
C 0.771 1.620 1.255
H -0.462 -2.535 -2.656
H -0.718 -0.491 2.572
C 1.977 1.018 -0.830
C -1.433 -0.280 0.543
H -0.852 -0.299 -2.028
N -0.147 -0.818 -1.519
H 1.897 0.677 -1.857
C -0.070 -0.302 -0.155
C -1.370 0.168 1.994
C -0.426 -2.243 -1.608
H 1.413 0.952 1.836
H 1.256 2.595 1.225
SMILES: CN[C@@H]1CCSC[C@H]1C

35
C13H16N4OS
C 0.165 0.815 1.029
O -0.960 -2.638 1.772
C -0.298 -1.442 1.793
H 0.741 -4.418 -2.591
C -1.106 -3.025 -0.627
H -1.498 1.901 -2.335
H -0.201 3.632 1.266
H 2.344 2.765 -0.173
H 0.121 3.952 -0.435
C 0.708 -1.319 2.755
S 2.192 2.356 2.185
H 0.911 -2.151 3.413
C -0.569 -0.377 0.952
H -2.314 -3.826 0.924
H -0.229 -2.235 -3.551
C -0.415 2.064 -2.403
H -0.239 3.138 -2.444
C -1.827 -2.886 0.678
C 1.433 -0.148 2.838
H 0.251 0.466 -1.358
H -1.341 -0.445 0.199
H -1.292 1.936 -0.013
N -1.207 -2.124 -1.649
C 0.330 3.264 0.386
C -0.193 1.881 0.018
H -0.056 1.640 -3.339
N -0.320 -4.057 -0.881
H 2.222 -0.059 3.572
C 1.183 0.928 1.972
C -0.426 -2.642 -2.575
N 0.322 1.474 -1.295
C 1.822 3.238 0.657
N 0.111 -3.788 -2.129
H -2.585 -2.108 0.587
H 2.220 4.240 0.804
SMILES: CN[C@@H]1CCSc2ccc(OCc3nc[nH]n3)cc21

43
C16H22F2N2O
C 1.166 2.182 -0.565
H -3.033 -4.873 3.261
C 1.242 -3.673 2.336
H 2.374 -3.276 0.519
C 0.818 2.358 -3.465
H 1.686 -4.663 2.413
H 2.001 -0.115 0.199
H 0.904 4.423 -3.174
H -1.395 4.617 -3.051
H 0.119 5.475 -0.701
C 0.479 3.570 -2.643
C 1.981 -2.728 1.379
C -1.040 3.762 -2.474
C 0.885 -1.791 0.939
C 1.017 -0.531 0.366
F 2.170 2.261 -3.611
C -0.208 -3.725 1.824
H -0.291 -4.497 1.051
C 1.019 3.561 -1.199
H -0.104 4.247 0.566
H 1.931 1.624 -1.107
C -0.361 -2.355 1.186
F 0.298 2.507 -4.716
H -1.607 2.880 -2.770
H 2.818 -2.211 1.847
H -2.281 0.186 0.034
H 1.994 4.045 -1.156
H 1.219 -3.236 3.336
H -2.495 -2.037 1.053
N -0.074 1.434 -0.595
H -0.889 2.009 -0.434
C -0.044 4.409 -0.509
C -2.388 -4.674 2.408
N -1.140 -4.093 2.878
H 1.539 2.312 0.461
O -1.275 3.985 -1.083
C -0.134 0.186 0.027
C -1.392 -0.378 0.289
H -2.945 -4.057 1.694
H 0.448 1.423 -3.051
C -1.509 -1.636 0.861
H -2.174 -5.627 1.925
H -1.326 -3.282 3.454
SMILES: CN[C@@H]1CCc2cc(NC[C@@H]3COC[C@@H]3C(F)F)ccc21